Isomers, computed (gas phase, 298.15 K)

C10H11NO (±2 kJ/mol):

isomer,relative enthalpy (kJ/mol)
N#Cc1ccc(CCCO)cc1,0
N#CCCCOc1ccccc1,27
COCCc1ccc(C#N)cc1,42
C/N=C(/C=O)Cc1ccccc1,54

C8H15NO2 (±2 kJ/mol):

isomer,relative enthalpy (kJ/mol)
C[C@]1(C(=O)O)CCCC[C@H]1N,0
COC(=O)/C=N/CC(C)(C)C,136
CC(=O)C/C=C\[C@H](O)N(C)C,204
C=CO[C@H](/C=C/CN)COC,331

C7H9NO (±0.8 kJ/mol):

isomer,relative enthalpy (kJ/mol)
C=C/C=C/C=C/C(N)=O,0
C=C/C=C/C=C\C(N)=O,6
C=C/C=C\C=C/C(N)=O,15

C9H14N6O3 (±1.2 kJ/mol):

isomer,relative enthalpy (kJ/mol)
NC(=O)[C@H]1NCCCC[C@H]1OC(=O)n1cnnn1,0
NC(=O)[C@H]1NCCCC[C@@H]1OC(=O)n1cnnn1,7

C9H12OS (±2 kJ/mol):

isomer,relative enthalpy (kJ/mol)
CC(=O)CCCc1cccs1,0
COc1cccc(CCS)c1,30
COc1cccc(CSC)c1,37
COc1ccc(CSC)cc1,39
COCc1cccc(CS)c1,49
C=C/C=C(\C(=C)C)C(=O)SC,117
CC#CCSC(=O)CC1CC1,225
C#CC/C=C/[C@H]1C[C@@H]1[S@@](C)=O,363

C8H13F2NO2 (±1 kJ/mol):

isomer,relative enthalpy (kJ/mol)
CO[C@]1(F)CCC[C@H](C(N)=O)[C@@H]1F,0
CO[C@]1(F)CCC[C@H](C(N)=O)[C@H]1F,0
CO[C@]1(F)CCC[C@@H](C(N)=O)[C@@H]1F,1
CO[C@]1(F)CCC[C@@H](C(N)=O)[C@H]1F,2

C7H12F3NO3Si (±1 kJ/mol):

isomer,relative enthalpy (kJ/mol)
C[Si](C)(C)CC(=O)O/N=C\OC(F)(F)F,0
C[Si](C)(C)CC(=O)O/N=C/OC(F)(F)F,6

C14H13F3O (±1.2 kJ/mol):

isomer,relative enthalpy (kJ/mol)
COc1ccc([C@@H]2C=C[C@H](C(F)(F)F)C=C2)cc1,0
COc1ccc([C@@H]2C=C[C@@H](C(F)(F)F)C=C2)cc1,2